Conformers, computed (gas phase, atoms numbered as in the SMILES, hydrogens last, from a machine-learned potential, ±0.4 kJ/mol)

FC(F)(F)[C@H]1CN[C@@H]2CCC[C@@H]2C1

| conformer | shape | ΔE (kJ/mol) |
| --- | --- | --- |
| 1 | F1-C2-C5-C6 -62°; C2 on C5 equatorial; C9 on C8 equatorial; C11 on C12 axial | 0.00 |
| 2 | F1-C2-C5-C6 59°; C2 on C5 equatorial; C9 on C8 equatorial; C11 on C12 axial | 6.25 |
| 3 | F1-C2-C5-C6 -65° | 17.76 |

FC(F)(F)[C@H]1CNC[C@@H]1CNc1ccncc1

| conformer | shape | ΔE (kJ/mol) |
| --- | --- | --- |
| 1 | F1-C2-C5-C6 58°; C8-C9-C10-N11 -58°; C9-C10-N11-C12 175°; C10-N11-C12-C13 12°; hydrogen bond N11-H···N7 2.15 Å | 0.00 |
| 2 | F1-C2-C5-C6 179°; C8-C9-C10-N11 -174°; C9-C10-N11-C12 -176°; C10-N11-C12-C13 -15° | 7.53 |
| 3 | F1-C2-C5-C6 58°; C8-C9-C10-N11 69°; C9-C10-N11-C12 77°; C10-N11-C12-C13 180° | 8.15 |
| 4 | F1-C2-C5-C6 178°; C8-C9-C10-N11 70°; C9-C10-N11-C12 -176°; C10-N11-C12-C13 -166° | 10.92 |

FC(F)(F)C1CNCNC1

| conformer | shape | ΔE (kJ/mol) |
| --- | --- | --- |
| 1 | F1-C2-C5-C6 -178°; C2 on C5 equatorial | 0.00 |
| 2 | F1-C2-C5-C6 58°; C2 on C5 axial | 0.73 |
| 3 | F1-C2-C5-C6 59°; C2 on C5 equatorial | 11.29 |
| 4 | F1-C2-C5-C6 55° | 29.45 |

FC(F)(F)[C@H]1COC[C@H]1/N=C/c1ccccn1

| conformer | shape | ΔE (kJ/mol) |
| --- | --- | --- |
| 1 | F1-C2-C5-C6 -49°; C8-C9-N10-C11 -125°; N10-C11-C12-C13 4° | 0.00 |
| 2 | F1-C2-C5-C6 -61°; C8-C9-N10-C11 -120°; N10-C11-C12-C13 3° | 0.73 |
| 3 | F1-C2-C5-C6 -173°; C8-C9-N10-C11 19°; N10-C11-C12-C13 -2° | 9.55 |

FC(F)(F)[C@H]1COC[C@H]1/N=C\c1ccccn1

| conformer | shape | ΔE (kJ/mol) |
| --- | --- | --- |
| 1 | F1-C2-C5-C6 56°; C8-C9-N10-C11 -156°; N10-C11-C12-C13 166° | 0.00 |
| 2 | F1-C2-C5-C6 -166°; C8-C9-N10-C11 -88°; N10-C11-C12-C13 -161° | 1.40 |
| 3 | F1-C2-C5-C6 68°; C8-C9-N10-C11 -117°; N10-C11-C12-C13 -54° | 8.46 |
| 4 | F1-C2-C5-C6 53°; C8-C9-N10-C11 -93°; N10-C11-C12-C13 -162° | 8.54 |
| 5 | F1-C2-C5-C6 -167°; C8-C9-N10-C11 -107°; N10-C11-C12-C13 42° | 9.06 |

FC(F)(F)[C@H]1COC[C@@H]1/N=C/c1ccccn1

| conformer | shape | ΔE (kJ/mol) |
| --- | --- | --- |
| 1 | F1-C2-C5-C6 -54°; C8-C9-N10-C11 122°; N10-C11-C12-C13 -2° | 0.00 |
| 2 | F1-C2-C5-C6 -180°; C8-C9-N10-C11 128°; N10-C11-C12-C13 -1° | 1.64 |
| 3 | F1-C2-C5-C6 57°; C8-C9-N10-C11 -12°; N10-C11-C12-C13 -1° | 10.43 |